Tautomers (calculated, isolated molecules, 298.15 K, machine-learned potential, ±0.02 eV):

tautomer A: tautomer B | ΔH (A to B) (eV) | ΔG (A to B) (eV)
COOCCCC(=N)O: COOCCCC(N)=O | -0.552 | -0.566
COOCCC=C(N)O: COOCCCC(N)=O | -0.895 | -0.956
C=C(O)OCCCOP(=O)(OC)OC: COP(=O)(OC)OCCCOC(C)=O | -1.064 | -1.083
CP(C)(=O)CCCC(=N)O: CP(C)(=O)CCCC(N)=O | -0.613 | -0.623
CP(C)(=O)CCC=C(N)O: CP(C)(=O)CCCC(N)=O | -0.879 | -0.891
CP(C)(=O)CCC=[N+]([O-])O: CP(C)(=O)CCC[N+](=O)[O-] | -0.502 | -0.466